# Conformers, computed (gas phase, atoms numbered as in the SMILES, hydrogens last, ±0.1 kcal/mol)

## NC(=O)[C@H]1N[C@H](Oc2ncnc3ccccc23)[C@H]2SCS[C@H]2N1

conformer	shape	ΔE (kcal/mol)
1	H24-N1-C2-O3 1°; N1-C2-C4-N5 -148°; N5-C6-O7-C8 71°; C6-O7-C8-N9 2°; C2 on C4 equatorial; O7 on C6 axial; S19 on C18 axial; S21 on C22 equatorial	0.00
2	H24-N1-C2-O3 0°; N1-C2-C4-N5 -148°; N5-C6-O7-C8 158°; C6-O7-C8-N9 3°; C2 on C4 equatorial; O7 on C6 axial; S19 on C18 axial; S21 on C22 equatorial	0.90
3	H24-N1-C2-O3 -5°; N1-C2-C4-N5 -44°; N5-C6-O7-C8 156°; C6-O7-C8-N9 3°; C2 on C4 equatorial; O7 on C6 axial; S19 on C18 axial; S21 on C22 equatorial	5.35

## NC(=O)[C@H]1N[C@H](Oc2ncnc3ccccc23)[C@@H]2SCS[C@H]2N1

conformer	shape	ΔE (kcal/mol)
1	H24-N1-C2-O3 4°; N1-C2-C4-N5 -148°; N5-C6-O7-C8 72°; C6-O7-C8-N9 -1°; C2 on C4 equatorial; O7 on C6 axial; S19 on C18 equatorial; S21 on C22 equatorial	0.00
2	H24-N1-C2-O3 178°; N1-C2-C4-N5 -149°; N5-C6-O7-C8 150°; C6-O7-C8-N9 -1°; C2 on C4 equatorial; O7 on C6 axial; S19 on C18 equatorial; S21 on C22 equatorial	1.50
3	H24-N1-C2-O3 -166°; N1-C2-C4-N5 -42°; N5-C6-O7-C8 149°; C6-O7-C8-N9 -3°; C2 on C4 equatorial; O7 on C6 axial; S19 on C18 equatorial; S21 on C22 equatorial	5.93

## NC(=O)[C@H]1N[C@H]2SCS[C@H]2[C@@H](Oc2ncnc3ccccc23)N1

conformer	shape	ΔE (kcal/mol)
1	H24-N1-C2-O3 -180°; N1-C2-C4-N5 -146°; C10-C11-O12-C13 -77°; C11-O12-C13-N14 -2°; C2 on C4 equatorial; S7 on C6 equatorial; S9 on C10 axial; O12 on C11 equatorial	0.00
2	H24-N1-C2-O3 -11°; N1-C2-C4-N5 167°; C10-C11-O12-C13 -156°; C11-O12-C13-N14 9°; C2 on C4 equatorial; S7 on C6 equatorial; S9 on C10 axial; O12 on C11 equatorial	2.98
3	H24-N1-C2-O3 -10°; N1-C2-C4-N5 171°; C10-C11-O12-C13 -79°; C11-O12-C13-N14 -3°; C2 on C4 equatorial; S7 on C6 equatorial; S9 on C10 axial; O12 on C11 equatorial	3.27

## COc1ccc(-c2cc(C(C)C)on2)cc1

conformer	shape	ΔE (kcal/mol)
1	C1-O2-C3-C4 0°; C5-C6-C7-C8 176°; C8-C9-C10-C11 -116°	0.00
2	C1-O2-C3-C4 -1°; C5-C6-C7-C8 -180°; C8-C9-C10-C11 -118°	0.32
3	C1-O2-C3-C4 -1°; C5-C6-C7-C8 -179°; C8-C9-C10-C11 61°	1.00
4	C1-O2-C3-C4 1°; C5-C6-C7-C8 -3°; C8-C9-C10-C11 -62°	1.01